**Computed bonds broken and formed (isolated molecules, 298.15 K, bond dissociation enthalpies in kJ/mol, from a machine-learned potential, ±2 kJ/mol)**

CN(CCc1ccccc1)C(=O)CS + ClCl (chlorine) -> Cl (hydrogen chloride) + CN(CCc1ccc(Cl)cc1)C(=O)CS: ΔH -122.9 kJ/mol
  broken: H-C in CN(CCc1ccccc1)C(=O)CS 472.0, Cl-Cl in ClCl (chlorine) 242.0
  formed: H-Cl in Cl (hydrogen chloride) 431.1, C-Cl in CN(CCc1ccc(Cl)cc1)C(=O)CS 405.8

CN(CCl)C(=O)CC(=O)O + Cl (hydrogen chloride) -> O=C(O)Cl + CC(=O)N(C)CCl: ΔH 34.1 kJ/mol
  broken: C-C in CN(CCl)C(=O)CC(=O)O 369.6, Cl-H in Cl (hydrogen chloride) 431.1
  formed: C-Cl in O=C(O)Cl 352.0, C-H in CC(=O)N(C)CCl 414.6

CN(CCl)C(=O)CCO + ClCl (chlorine) -> CN(CCl)C(=O)CCl + OCCl: ΔH -70.4 kJ/mol
  broken: C-C in CN(CCl)C(=O)CCO 362.3, Cl-Cl in ClCl (chlorine) 242.0
  formed: C-Cl in CN(CCl)C(=O)CCl 326.6, C-Cl in OCCl 348.1